Reaction enthalpies from bond strengths (calculated, gas phase, 298.15 K, bond dissociation enthalpies in kJ/mol, from a machine-learned potential, ±2 kJ/mol):

CC#CCOC(=O)OCCC(C)=O + [H][H] (hydrogen) -> C (methane) + CC#CCOC(=O)OCCC=O
Broken: C-C in CC#CCOC(=O)OCCC(C)=O 354.9, H-H in [H][H] (hydrogen) 435.4
Formed: C-H in C (methane) 438.0, C-H in CC#CCOC(=O)OCCC=O 375.4
ΔH = 790.3 - 813.4 = -23.1 kJ/mol

CC#CCOC(=O)OC[SiH3] + [H][H] (hydrogen) -> C[SiH3] + CC#CCOC(=O)O
Broken: C-O in CC#CCOC(=O)OC[SiH3] 345.3, H-H in [H][H] (hydrogen) 435.4
Formed: C-H in C[SiH3] 424.6, O-H in CC#CCOC(=O)O 460.9
ΔH = 780.7 - 885.5 = -104.8 kJ/mol

CC(=O)NCOC(=O)OCS(C)=O + C (methane) -> CC (ethane) + CS(=O)COC(=O)OCNC=O
Broken: C-C in CC(=O)NCOC(=O)OCS(C)=O 375.3, C-H in C (methane) 438.0
Formed: C-C in CC (ethane) 376.5, C-H in CS(=O)COC(=O)OCNC=O 401.3
ΔH = 813.3 - 777.8 = 35.5 kJ/mol